Distorted molecules: calculated positions (pm) and forces (nN, ±0.014); atoms in the order of the SMILES, hydrogens last

CCc1ccc(CF)cc1

Energy above the relaxed shape: 68 zJ

{"atoms": ["C", "C", "C", "C", "C", "C", "C", "F", "C", "C", "H", "H", "H", "H", "H", "H", "H", "H", "H", "H", "H"],
 "positions": [[231.5, -201.0, 81.6], [77.5, -213.6, 86.3], [11.5, -87.7, 34.8], [-32.5, 7.0, 124.2], [-86.9, 132.5, 74.3], [-107.3, 151.7, -58.6], [-168.4, 275.5, -109.2], [-302.2, 256.1, -135.9], [-53.8, 52.2, -148.2], [-4.6, -62.5, -101.2], [276.4, -292.5, 119.4], [263.1, -114.8, 146.1], [265.7, -182.1, -16.1], [50.6, -297.5, 24.0], [46.3, -233.5, 190.1], [-15.0, 0.6, 233.2], [-121.2, 206.3, 147.9], [-157.9, 358.7, -40.5], [-124.3, 312.5, -208.4], [-64.7, 72.5, -256.7], [28.7, -136.5, -174.5]],
 "forces": [[-1.115, 0.977, 3.133], [0.938, 0.722, 0.051], [-0.217, -0.954, 1.902], [-0.238, 3.793, 0.067], [-0.059, -2.563, 3.192], [2.342, -1.34, -1.898], [1.074, 1.94, -3.17], [-0.997, -0.099, 0.165], [-3.344, 4.484, -1.302], [1.912, -3.043, -1.015], [0.251, 0.036, 0.006], [-0.255, -1.279, -0.831], [0.656, 0.284, -2.026], [-0.498, -0.569, -0.184], [0.028, 0.079, -0.759], [-0.335, -0.462, -1.246], [0.293, -0.377, -0.58], [-0.239, -0.014, 0.556], [-0.479, -1.21, 2.076], [0.277, -0.532, 1.291], [0.004, 0.129, 0.572]]}

Bond to hydrogen, length, relaxed length, force on H away from its neighbour:
C1–H11 108.7 108.9 0.075
C1–H12 112.2 108.8 -1.532
C1–H13 105.2 108.9 2.145
C2–H14 107.9 109.1 0.673
C2–H15 110.2 109.0 -0.737
C4–H16 110.6 108.3 -1.254
C5–H17 109.7 108.3 -0.734
C7–H18 108.4 108.9 0.318
C7–H19 114.7 109.0 -2.370
C9–H20 110.9 108.2 -1.387
C10–H21 109.4 108.3 -0.469

C=C[C@H](F)S/C=C/SC

Energy above the relaxed shape: 54 zJ

{"atoms": ["C", "C", "C", "F", "S", "C", "C", "S", "C", "H", "H", "H", "H", "H", "H", "H", "H", "H"],
 "positions": [[318.9, -91.0, 262.9], [299.6, -28.9, 142.9], [170.7, 21.5, 101.8], [74.0, 10.3, 199.9], [116.9, -58.9, -51.5], [-11.2, 48.4, -104.0], [-125.9, 2.1, -152.5], [-243.7, 104.4, -231.8], [-392.5, 29.7, -176.1], [239.1, -105.7, 322.4], [415.6, -133.5, 283.8], [382.0, -16.2, 71.4], [177.3, 132.1, 77.1], [12.1, 149.7, -104.1], [-151.5, -102.8, -144.2], [-396.5, -75.7, -199.0], [-409.4, 43.3, -66.6], [-476.6, 77.4, -227.0]],
 "forces": [[3.356, 1.599, -6.176], [2.775, -2.144, 2.611], [-2.251, 3.541, -1.733], [0.352, -0.264, 0.001], [0.098, -0.645, 0.107], [0.315, -2.02, 0.353], [-0.935, -0.255, 0.148], [1.371, 0.706, -0.536], [-2.026, -0.091, 2.018], [-3.714, -0.764, 3.458], [0.031, 0.13, 0.442], [-0.71, -0.05, 0.59], [-0.15, -1.73, 0.482], [0.472, 2.756, -0.094], [0.093, -0.169, -0.163], [0.143, -0.489, -0.146], [0.409, -0.142, -1.302], [0.368, 0.032, -0.06]]}

Bond to hydrogen, length, relaxed length, force on H away from its neighbour:
C1–H10 100.6 107.9 5.102
C1–H11 107.7 108.0 0.062
C2–H12 109.8 108.2 -0.923
C3–H13 113.5 109.2 -1.799
C6–H14 103.9 108.5 2.792
C7–H15 108.3 108.4 0.129
C9–H16 107.9 108.8 0.503
C9–H17 111.6 108.6 -1.356
C9–H18 109.3 108.7 -0.241

C=COCCC(=O)O

Energy above the relaxed shape: 563 zJ

{"atoms": ["C", "C", "O", "C", "C", "C", "O", "O", "H", "H", "H", "H", "H", "H", "H", "H"],
 "positions": [[-120.9, -169.4, -203.2], [-174.4, -130.1, -97.7], [-130.8, -54.8, 10.4], [-13.9, -4.2, -25.6], [28.9, 75.2, 105.6], [166.2, 136.5, 108.5], [236.0, 91.4, 25.3], [197.9, 201.5, 227.9], [-178.8, -235.0, -276.7], [-23.6, -146.4, -211.2], [-281.4, -150.9, -64.7], [-0.9, 58.5, -94.3], [57.6, -96.6, -6.9], [-50.5, 153.9, 105.3], [11.4, 39.2, 202.1], [277.4, 230.0, 208.4]],
 "forces": [[-1.248, -4.872, -7.624], [-11.581, 1.607, 11.042], [-4.783, -1.298, -3.738], [9.418, -8.887, 17.932], [-3.324, 5.766, -2.162], [-5.485, -3.632, 3.157], [5.693, 1.63, -2.357], [-9.563, -3.956, -1.704], [1.848, 1.949, 1.975], [5.394, 0.7, -2.088], [2.072, -0.291, -1.79], [0.922, 6.91, -10.365], [-0.684, 2.908, -3.287], [0.979, 0.225, 0.259], [-0.424, -2.827, 1.919], [10.763, 4.066, -1.171]]}

Bond to hydrogen, length, relaxed length, force on H away from its neighbour:
C1–H9 114.3 107.7 -3.326
C1–H10 100.3 107.8 5.560
C2–H11 113.9 108.0 -2.412
C4–H12 93.9 109.2 12.323
C4–H13 118.3 109.2 -3.204
C5–H14 111.8 109.0 -0.538
C5–H15 104.5 109.1 2.818
O8–H16 86.7 96.4 11.472

CC(=O)C[C@H](C#N)c1ccc(C)cc1

Energy above the relaxed shape: 1299 zJ

{"atoms": ["C", "C", "O", "C", "C", "C", "N", "C", "C", "C", "C", "C", "C", "C", "H", "H", "H", "H", "H", "H", "H", "H", "H", "H", "H", "H", "H"],
 "positions": [[-78.1, 182.4, -303.0], [-129.9, 156.2, -194.8], [-227.6, 96.4, -141.2], [-18.9, 229.5, -89.3], [-75.5, 170.6, 73.1], [-17.6, 263.7, 167.4], [32.9, 322.3, 252.9], [-23.5, 14.0, 80.6], [-121.2, -75.8, 54.3], [-52.3, -212.8, 65.3], [89.2, -245.4, 97.9], [132.1, -392.3, 121.8], [150.7, -130.0, 130.0], [109.3, -4.0, 119.7], [-28.8, 291.4, -336.7], [15.9, 101.8, -323.0], [-146.1, 128.7, -384.9], [85.7, 195.9, -87.5], [-48.2, 325.3, -78.3], [-182.3, 168.6, 84.6], [-217.7, -69.7, 43.7], [-110.6, -305.9, 59.7], [193.3, -381.7, 200.5], [44.3, -442.6, 150.7], [150.6, -426.3, 22.0], [260.3, -150.4, 160.7], [193.9, 95.1, 135.3]],
 "forces": [[9.666, -0.182, -28.734], [-6.408, -2.835, 28.337], [4.079, 2.738, -5.056], [-4.914, -8.837, 5.916], [3.762, -1.823, -4.12], [-0.155, -2.167, 0.058], [0.577, 1.254, 0.616], [-1.715, 10.25, 0.967], [14.021, -9.999, 2.433], [-0.823, -0.866, -0.02], [-10.013, 1.032, -0.995], [-4.976, 4.982, -4.721], [10.971, -3.409, 2.043], [1.497, 6.53, -0.656], [-2.713, -4.807, 1.972], [-3.154, 3.451, 1.601], [1.625, 2.962, 0.803], [-0.767, 0.93, -0.961], [-0.058, 5.587, -0.416], [-0.644, 0.419, -0.758], [-7.774, 1.175, -1.233], [-0.557, 1.029, -0.494], [4.993, -1.235, 3.383], [-1.643, -1.134, 0.983], [2.361, -1.271, -0.083], [-2.327, 1.312, -0.355], [-4.912, -5.086, -0.513]]}

Bond to hydrogen, length, relaxed length, force on H away from its neighbour:
C1–H15 124.3 109.0 -5.827
C1–H16 125.4 109.1 -4.837
C1–H17 119.2 108.5 -2.812
C4–H18 109.9 109.2 -1.030
C4–H19 100.8 109.3 5.282
C5–H20 107.4 109.0 0.551
C9–H21 97.3 108.2 7.920
C10–H22 110.0 108.1 -0.551
C12–H23 100.3 108.9 5.573
C12–H24 105.2 108.9 2.183
C12–H25 107.0 109.0 0.889
C13–H26 115.6 108.2 -2.531
C14–H27 131.2 108.2 -7.068